## Calculated bond dissociation enthalpy by substituent (isolated molecules, 298.15 K, from a machine-learned potential, ±2 kJ/mol)

substituent: molecule; product; bond dissociation enthalpy (kJ/mol)
dimethylamino: CN(C)c1ccnc(C#N)c1; CN(C)c1[c]c(C#N)ncc1 + [H]; 474.2
acetyl: CC(=O)c1ccnc(C#N)c1; CC(=O)c1[c]c(C#N)ncc1 + [H]; 476.0
isopropyl: CC(C)c1ccnc(C#N)c1; CC(C)c1[c]c(C#N)ncc1 + [H]; 476.4
cyclopropyl: N#Cc1cc(C2CC2)ccn1; N#Cc1[c]c(C2CC2)ccn1 + [H]; 476.8
aminomethyl: N#Cc1cc(CN)ccn1; N#Cc1[c]c(CN)ccn1 + [H]; 478.4
H: N#Cc1ccccn1 (2-cyanopyridine); N#Cc1[c]cccn1 + [H]; 479.4
acetamido: CC(=O)Nc1ccnc(C#N)c1; CC(=O)Nc1[c]c(C#N)ncc1 + [H]; 479.9
amino: N#Cc1cc(N)ccn1; N#Cc1[c]c(N)ccn1 + [H]; 481.6
methoxycarbonyl: COC(=O)c1ccnc(C#N)c1; COC(=O)c1[c]c(C#N)ncc1 + [H]; 484.3
ethynyl: C#Cc1ccnc(C#N)c1; C#Cc1[c]c(C#N)ncc1 + [H]; 484.9
methylsulfonyl: CS(=O)(=O)c1ccnc(C#N)c1; CS(=O)(=O)c1[c]c(C#N)ncc1 + [H]; 485.0
trifluoromethyl: N#Cc1cc(C(F)(F)F)ccn1; N#Cc1[c]c(C(F)(F)F)ccn1 + [H]; 486.2